Deprotonation enthalpies of CC(=O)OCNC(=O)NCO (calculated, isolated molecules, 298.15 K, from a machine-learned potential, ±2 kJ/mol)

| ion formed | atom | deprotonation enthalpy (kJ/mol) |
| --- | --- | --- |
| CC(=O)OCNC(=O)[N-]CO | N | 1460 |
| CC(=O)OC[N-]C(=O)NCO | N | 1460 |
| CC(=O)OCNC(=O)NC[O-] | O | 1475 |
| [CH2-]C(=O)OCNC(=O)NCO | C | 1506 |